Isomers of C17H21N3O3S (calculated, gas phase, 298.15 K, ±0.3 kcal/mol)

| isomer | ΔH relative to the lowest isomer listed (kcal/mol) |
| --- | --- |
| CCO[C@@H]1CCC[C@@H](C(=O)Nc2cc(/N=C\c3ccsn3)co2)C1 | 4.2 |
| CCO[C@@H]1CCC[C@H](C(=O)Nc2cc(/N=C/c3ccsn3)co2)C1 | 1.8 |
| CCO[C@@H]1CCC[C@@H](C(=O)Nc2cc(/N=C/c3ccsn3)co2)C1 | 0.0 |